Geometry and vibrations, computed (gas phase, Å, at the energy minimum):

CO[C@@]1(NN)CCC[C@@H]1Cl, C6H13ClN2O

Vibrational wavenumbers, cm⁻¹: 60, 90, 117, 154, 181, 216, 237, 296, 313, 331, 354, 406, 467, 560, 611, 641, 720, 795, 797, 878, 885, 934, 958, 1008, 1019, 1050, 1053, 1113, 1142, 1177, 1186, 1208, 1224, 1241, 1257, 1262, 1305, 1326, 1330, 1338, 1354, 1358, 1483, 1490, 1496, 1508, 1511, 1517, 1519, 1686, 3024, 3068, 3075, 3083, 3097, 3103, 3113, 3125, 3140, 3141, 3456, 3547, 3566
Zero-point energy: 524.6 kJ/mol
Entropy at 298.15 K (vibrations below 60 cm^-1 counted as 60): 425.1 J/(mol K)
Rotational constants (GHz): 1.263, 1.166, 0.823

23
C6H13ClN2O
H 0.488 1.255 -2.357
C -1.132 -0.667 -0.459
H 1.425 -1.309 -1.021
H -1.557 -0.843 -2.575
C 0.149 -0.122 0.196
C -0.121 -0.963 2.441
H -1.061 -1.492 2.288
H -0.879 1.377 1.101
H 1.647 2.289 0.541
Cl -2.659 -0.263 0.386
H 0.479 -1.497 3.173
H 2.040 0.319 -0.770
C 1.138 -0.260 -0.957
H 1.572 1.152 1.712
O 0.657 -0.918 1.256
H 0.710 -0.325 -3.092
H -1.068 -1.753 -0.437
H -1.723 0.783 -1.930
C 0.362 0.187 -2.198
H -0.337 0.038 2.823
N 1.038 1.869 1.229
N -0.049 1.264 0.536
C -1.121 -0.121 -1.888

CO[C@@]1(NN)CCCC[C@H]1[N+](=O)[O-], C7H15N3O3

Vibrational wavenumbers, cm⁻¹: 73, 93, 132, 148, 156, 171, 189, 230, 268, 305, 320, 338, 362, 384, 419, 483, 495, 510, 557, 604, 662, 747, 777, 827, 848, 880, 891, 936, 960, 980, 991, 1023, 1071, 1096, 1101, 1117, 1164, 1182, 1185, 1191, 1229, 1246, 1258, 1293, 1300, 1327, 1333, 1341, 1374, 1380, 1392, 1398, 1405, 1470, 1490, 1493, 1498, 1505, 1510, 1514, 1526, 1601, 1671, 3026, 3031, 3039, 3063, 3067, 3088, 3091, 3105, 3107, 3112, 3127, 3151, 3472, 3485, 3584
Zero-point energy: 633.8 kJ/mol
Entropy at 298.15 K (vibrations below 60 cm^-1 counted as 60): 457.5 J/(mol K)
Rotational constants (GHz): 0.952, 0.792, 0.654

28
C7H15N3O3
H -0.738 -2.485 -1.498
C -0.396 -1.865 -0.669
H -0.019 -0.134 -1.924
O -2.873 -0.893 -1.040
H -0.449 1.974 2.272
C 1.067 -2.142 -0.343
C 1.539 -1.240 0.789
C 1.340 0.224 0.425
C -0.575 -0.403 -1.028
H -1.023 -2.093 0.191
H -1.217 2.182 -0.298
H 2.592 -1.422 1.010
C -0.681 0.918 2.401
H 1.663 0.889 1.225
H 0.974 -1.477 1.694
N -0.228 1.969 -0.226
H 1.186 -3.192 -0.075
H 0.160 0.416 2.883
O -1.005 0.304 1.162
H 1.684 -1.966 -1.229
H 0.794 3.215 -1.378
O -2.218 0.946 -1.973
N 0.428 2.277 -1.457
N -2.008 -0.107 -1.371
H -1.563 0.809 3.026
C -0.115 0.553 0.100
H 1.931 0.483 -0.455
H -0.250 2.261 -2.212